## Computed proton affinities (isolated molecules, 298.15 K, from a machine-learned potential, ±0.5 kcal/mol)

### OCC=C(O)CC1CO1

ion formed: atom; proton affinity (kcal/mol)
- OC(=CC[OH2+])CC1CO1: O; 211.4
- OCC=C(O)CC1C[OH+]1: O; 211.1
- OCC=C([OH2+])CC1CO1: O; 209.2

### OCC=C(O)Cc1ccc(Cl)cc1

- OCC=C([OH2+])Cc1ccc(Cl)cc1: O; 200.7
- OC(=CC[OH2+])Cc1ccc(Cl)cc1: O; 200.4

### OCC=C(O)Cc1ccncc1

- OCC=C(O)Cc1cc[nH+]cc1: N; 230.8
- OC(=CC[OH2+])Cc1ccncc1: O; 198.3

### OCCC(O)=CC1CCC1

- OCCC([OH2+])=CC1CCC1: O; 203.3
- OC(=CC1CCC1)CC[OH2+]: O; 203.1

### OCCC=C(O)CB(O)O

- OCCC=C([OH2+])CB(O)O: O; 212.2
- OB(O)CC(O)=CCC[OH2+]: O; 199.6
- OCCC=C(O)CB(O)[OH2+]: O; 185.9

### OCCC=C(O)CCCO

- OCCC=C([OH2+])CCCO: O; 219.3
- OCCC=C(O)CCC[OH2+]: O; 215.9
- OCCCC(O)=CCC[OH2+]: O; 209.5